Geometry of CC(C)(C)N(C(=O)N1CC[C@H](/C=N\O)C1)[C@@H]1CNCSC1, C14H26N4O2S, calculated (isolated molecules, Å, at the energy minimum):

Rotational constants (GHz): 0.403, 0.167, 0.139

47
C14H26N4O2S
C -4.353 0.914 1.977
H 1.508 3.552 -1.648
H -1.823 -1.200 -0.683
H -3.970 -0.080 -0.759
H -1.805 1.642 1.976
N 1.593 -3.335 -0.943
H 1.192 -3.880 1.007
H -1.542 0.049 2.677
O 0.673 1.413 1.574
C 2.056 -3.768 0.351
H -6.708 -0.853 1.631
C -1.864 0.569 1.777
H -1.338 0.321 -1.432
H 2.764 -0.347 1.493
H 2.557 -4.730 0.269
H -3.223 1.488 -0.405
H 0.796 3.148 -0.084
O -5.778 -0.695 1.457
H 0.021 -2.179 -0.266
C -3.256 0.161 1.303
H 1.248 1.002 -3.082
H 2.917 2.040 0.737
C 3.139 1.782 -0.296
H 0.036 2.581 -1.585
C -3.173 0.414 -0.210
C 0.260 0.742 0.640
S 3.243 -2.644 1.160
C 0.988 2.776 -1.087
N -1.001 0.232 0.643
C -1.787 -0.118 -0.546
H 2.644 -0.828 -0.956
H 2.379 -3.279 -1.579
N -5.573 0.550 2.074
C 1.846 1.512 -1.067
H 0.561 -1.797 -1.898
H 1.324 -1.327 1.736
C 0.904 -2.050 -0.895
N 1.028 0.398 -0.508
H 3.672 2.613 -0.760
H 3.804 0.918 -0.313
C 1.742 -0.891 -0.349
H 2.778 0.258 -2.604
C 2.168 1.156 -2.519
H -4.150 1.880 2.426
C 2.189 -1.176 1.086
H -3.411 -0.906 1.463
H 2.725 1.973 -2.977